## Geometry, computed (isolated molecules, Å, at the energy minimum)

14
C5H5FN2O
C 1.705 -0.618 -1.029
O 1.527 -0.341 -2.393
H 2.586 -0.096 -0.650
N -0.515 0.323 -0.839
C -1.551 0.521 1.263
N 0.615 -0.405 1.123
H 1.870 -1.687 -0.875
C -0.430 -0.038 1.855
F -2.597 0.887 2.007
H -2.422 1.121 -0.607
H -0.385 -0.185 2.926
C -1.567 0.691 -0.104
H 0.642 0.032 -2.482
C 0.522 -0.205 -0.196
SMILES: OCc1ncc(F)cn1

11
C4H3BrN2O
N -1.066 1.005 0.855
H 1.648 -0.473 -1.360
C -0.211 1.706 0.123
C -0.939 -0.318 0.790
H -1.623 -0.917 1.376
O 0.106 -2.276 -0.020
H 0.824 -2.553 -0.595
C 0.866 -0.080 -0.720
Br -0.386 3.581 0.213
N 0.749 1.248 -0.662
C 0.032 -0.923 0.000
SMILES: Oc1cnc(Br)nc1

18
C7H8N2O
C 1.813 -1.469 -0.161
H 1.707 1.137 1.960
H 2.429 -2.297 -0.490
C -2.599 0.389 -0.139
H -1.647 -0.850 -1.724
C -1.988 1.278 -1.170
H -1.368 2.087 -0.815
C 1.420 0.424 1.193
C -0.122 -0.281 -0.323
C 2.266 -0.614 0.834
H -2.533 1.461 -2.082
H 3.660 -0.174 2.061
N 0.231 0.596 0.623
H -3.567 -0.043 -0.337
C -1.440 -0.113 -0.965
O 3.490 -0.834 1.385
N 0.628 -1.309 -0.741
H -2.379 0.613 0.894
SMILES: Oc1cnc(C2CC2)nc1

12
C4H4N2S2
C 0.923 0.841 0.837
H -1.808 -0.796 1.412
N 1.252 0.535 -0.421
N -0.134 0.400 1.523
C 0.419 -0.290 -1.052
H 0.670 -0.554 -2.071
H -2.629 -1.009 -1.801
C -0.728 -0.801 -0.452
S 1.961 1.933 1.730
S -1.801 -1.930 -1.294
C -0.949 -0.423 0.869
H 2.824 2.092 0.721
SMILES: Sc1cnc(S)nc1